## Effects of one substituent (calculated, gas phase, 298.15 K, ±0.5 kcal/mol)

### Bond dissociation enthalpy

{"substituent": "carbamoyl", "molecule": "N#CC(C[SiH3])C(N)=O", "product": "[C]#N + NC(=O)[CH]C[SiH3]", "bond_dissociation_enthalpy_kcal_per_mol": 110.2}
{"substituent": "chloro", "molecule": "N#CC(Cl)C[SiH3]", "product": "[C]#N + [SiH3]C[CH]Cl", "bond_dissociation_enthalpy_kcal_per_mol": 110.3}
{"substituent": "dimethylamino", "molecule": "CN(C)C(C#N)C[SiH3]", "product": "CN(C)[CH]C[SiH3] + [C]#N", "bond_dissociation_enthalpy_kcal_per_mol": 112.1}
{"substituent": "acetoxy", "molecule": "CC(=O)OC(C#N)C[SiH3]", "product": "CC(=O)O[CH]C[SiH3] + [C]#N", "bond_dissociation_enthalpy_kcal_per_mol": 112.5}
{"substituent": "allyl", "molecule": "C=CCC(C#N)C[SiH3]", "product": "C=CC[CH]C[SiH3] + [C]#N", "bond_dissociation_enthalpy_kcal_per_mol": 117.0}
{"substituent": "H", "molecule": "N#CCC[SiH3]", "product": "[C]#N + [CH2]C[SiH3]", "bond_dissociation_enthalpy_kcal_per_mol": 117.9}

### Proton affinity

{"substituent": "cyano", "molecule": "CCC(=O)c1cccc(C#N)c1", "product": "CCC(=[OH+])c1cccc(C#N)c1", "proton_affinity_kcal_per_mol": 196.7}
{"substituent": "nitro", "molecule": "CCC(=O)c1cccc([N+](=O)[O-])c1", "product": "CCC(=[OH+])c1cccc([N+](=O)[O-])c1", "proton_affinity_kcal_per_mol": 198.0}
{"substituent": "methylsulfonyl", "molecule": "CCC(=O)c1cccc(S(C)(=O)=O)c1", "product": "CCC(=[OH+])c1cccc(S(C)(=O)=O)c1", "proton_affinity_kcal_per_mol": 200.6}
{"substituent": "bromo", "molecule": "CCC(=O)c1cccc(Br)c1", "product": "CCC(=[OH+])c1cccc(Br)c1", "proton_affinity_kcal_per_mol": 200.7}
{"substituent": "trifluoromethyl", "molecule": "CCC(=O)c1cccc(C(F)(F)F)c1", "product": "CCC(=[OH+])c1cccc(C(F)(F)F)c1", "proton_affinity_kcal_per_mol": 200.9}
{"substituent": "formyl", "molecule": "CCC(=O)c1cccc(C=O)c1", "product": "CCC(=[OH+])c1cccc(C=O)c1", "proton_affinity_kcal_per_mol": 201.6}
{"substituent": "fluoro", "molecule": "CCC(=O)c1cccc(F)c1", "product": "CCC(=[OH+])c1cccc(F)c1", "proton_affinity_kcal_per_mol": 201.9}
{"substituent": "carboxy", "molecule": "CCC(=O)c1cccc(C(=O)O)c1", "product": "CCC(=[OH+])c1cccc(C(=O)O)c1", "proton_affinity_kcal_per_mol": 203.1}
{"substituent": "acetyl", "molecule": "CCC(=O)c1cccc(C(C)=O)c1", "product": "CCC(=[OH+])c1cccc(C(C)=O)c1", "proton_affinity_kcal_per_mol": 203.3}
{"substituent": "chloro", "molecule": "CCC(=O)c1cccc(Cl)c1", "product": "CCC(=[OH+])c1cccc(Cl)c1", "proton_affinity_kcal_per_mol": 203.5}
{"substituent": "H", "molecule": "CCC(=O)c1ccccc1", "product": "CCC(=[OH+])c1ccccc1", "proton_affinity_kcal_per_mol": 204.4}
{"substituent": "carbamoyl", "molecule": "CCC(=O)c1cccc(C(N)=O)c1", "product": "CCC(=[OH+])c1cccc(C(N)=O)c1", "proton_affinity_kcal_per_mol": 204.7}
{"substituent": "mercapto", "molecule": "CCC(=O)c1cccc(S)c1", "product": "CCC(=[OH+])c1cccc(S)c1", "proton_affinity_kcal_per_mol": 204.8}
{"substituent": "methylthio", "molecule": "CCC(=O)c1cccc(SC)c1", "product": "CCC(=[OH+])c1cccc(SC)c1", "proton_affinity_kcal_per_mol": 205.2}
{"substituent": "ethynyl", "molecule": "C#Cc1cccc(C(=O)CC)c1", "product": "C#Cc1cccc(C(=[OH+])CC)c1", "proton_affinity_kcal_per_mol": 205.7}
{"substituent": "methoxycarbonyl", "molecule": "CCC(=O)c1cccc(C(=O)OC)c1", "product": "CCC(=[OH+])c1cccc(C(=O)OC)c1", "proton_affinity_kcal_per_mol": 206.2}
{"substituent": "vinyl", "molecule": "C=Cc1cccc(C(=O)CC)c1", "product": "C=Cc1cccc(C(=[OH+])CC)c1", "proton_affinity_kcal_per_mol": 206.7}
{"substituent": "acetoxy", "molecule": "CCC(=O)c1cccc(OC(C)=O)c1", "product": "CCC(=[OH+])c1cccc(OC(C)=O)c1", "proton_affinity_kcal_per_mol": 206.8}
{"substituent": "hydroxy", "molecule": "CCC(=O)c1cccc(O)c1", "product": "CCC(=[OH+])c1cccc(O)c1", "proton_affinity_kcal_per_mol": 207.0}
{"substituent": "phenyl", "molecule": "CCC(=O)c1cccc(-c2ccccc2)c1", "product": "CCC(=[OH+])c1cccc(-c2ccccc2)c1", "proton_affinity_kcal_per_mol": 207.1}
{"substituent": "methoxy", "molecule": "CCC(=O)c1cccc(OC)c1", "product": "CCC(=[OH+])c1cccc(OC)c1", "proton_affinity_kcal_per_mol": 207.4}
{"substituent": "ethyl", "molecule": "CCC(=O)c1cccc(CC)c1", "product": "CCC(=[OH+])c1cccc(CC)c1", "proton_affinity_kcal_per_mol": 208.3}
{"substituent": "isopropyl", "molecule": "CCC(=O)c1cccc(C(C)C)c1", "product": "CCC(=[OH+])c1cccc(C(C)C)c1", "proton_affinity_kcal_per_mol": 208.8}
{"substituent": "methyl", "molecule": "CCC(=O)c1cccc(C)c1", "product": "CCC(=[OH+])c1cccc(C)c1", "proton_affinity_kcal_per_mol": 209.1}
{"substituent": "hydroxymethyl", "molecule": "CCC(=O)c1cccc(CO)c1", "product": "CCC(=[OH+])c1cccc(CO)c1", "proton_affinity_kcal_per_mol": 209.4}
{"substituent": "tert-butyl", "molecule": "CCC(=O)c1cccc(C(C)(C)C)c1", "product": "CCC(=[OH+])c1cccc(C(C)(C)C)c1", "proton_affinity_kcal_per_mol": 209.4}
{"substituent": "benzyl", "molecule": "CCC(=O)c1cccc(Cc2ccccc2)c1", "product": "CCC(=[OH+])c1cccc(Cc2ccccc2)c1", "proton_affinity_kcal_per_mol": 209.8}
{"substituent": "cyclopropyl", "molecule": "CCC(=O)c1cccc(C2CC2)c1", "product": "CCC(=[OH+])c1cccc(C2CC2)c1", "proton_affinity_kcal_per_mol": 209.9}
{"substituent": "amino", "molecule": "CCC(=O)c1cccc(N)c1", "product": "CCC(=[OH+])c1cccc(N)c1", "proton_affinity_kcal_per_mol": 210.2}
{"substituent": "aminomethyl", "molecule": "CCC(=O)c1cccc(CN)c1", "product": "CCC(=[OH+])c1cccc(CN)c1", "proton_affinity_kcal_per_mol": 210.2}
{"substituent": "acetamido", "molecule": "CCC(=O)c1cccc(NC(C)=O)c1", "product": "CCC(=[OH+])c1cccc(NC(C)=O)c1", "proton_affinity_kcal_per_mol": 211.0}
{"substituent": "dimethylamino", "molecule": "CCC(=O)c1cccc(N(C)C)c1", "product": "CCC(=[OH+])c1cccc(N(C)C)c1", "proton_affinity_kcal_per_mol": 211.9}

{"substituent": "nitro", "molecule": "N#Cc1cc([N+](=O)[O-])no1", "product": "N#Cc1cc([N+](=O)[O-])[nH+]o1", "proton_affinity_kcal_per_mol": 174.8}
{"substituent": "cyano", "molecule": "N#Cc1cc(C#N)on1", "product": "N#Cc1cc(C#N)o[nH+]1", "proton_affinity_kcal_per_mol": 175.3}
{"substituent": "trifluoromethyl", "molecule": "N#Cc1cc(C(F)(F)F)no1", "product": "N#Cc1cc(C(F)(F)F)[nH+]o1", "proton_affinity_kcal_per_mol": 179.8}
{"substituent": "fluoro", "molecule": "N#Cc1cc(F)no1", "product": "N#Cc1cc(F)[nH+]o1", "proton_affinity_kcal_per_mol": 181.5}
{"substituent": "formyl", "molecule": "N#Cc1cc(C=O)no1", "product": "N#Cc1cc(C=O)[nH+]o1", "proton_affinity_kcal_per_mol": 183.0}
{"substituent": "methylsulfonyl", "molecule": "CS(=O)(=O)c1cc(C#N)on1", "product": "CS(=O)(=O)c1cc(C#N)o[nH+]1", "proton_affinity_kcal_per_mol": 184.1}
{"substituent": "chloro", "molecule": "N#Cc1cc(Cl)no1", "product": "N#Cc1cc(Cl)[nH+]o1", "proton_affinity_kcal_per_mol": 185.8}
{"substituent": "carboxy", "molecule": "N#Cc1cc(C(=O)O)no1", "product": "N#Cc1cc(C(=O)O)[nH+]o1", "proton_affinity_kcal_per_mol": 186.8}
{"substituent": "carbamoyl", "molecule": "N#Cc1cc(C(N)=O)no1", "product": "N#Cc1cc(C(N)=O)[nH+]o1", "proton_affinity_kcal_per_mol": 187.3}
{"substituent": "bromo", "molecule": "N#Cc1cc(Br)no1", "product": "N#Cc1cc(Br)[nH+]o1", "proton_affinity_kcal_per_mol": 187.4}
{"substituent": "acetyl", "molecule": "CC(=O)c1cc(C#N)on1", "product": "CC(=O)c1cc(C#N)o[nH+]1", "proton_affinity_kcal_per_mol": 187.7}
{"substituent": "H", "molecule": "N#Cc1ccno1", "product": "N#Cc1cc[nH+]o1", "proton_affinity_kcal_per_mol": 188.2}
{"substituent": "hydroxy", "molecule": "N#Cc1cc(O)no1", "product": "N#Cc1cc(O)[nH+]o1", "proton_affinity_kcal_per_mol": 190.6}
{"substituent": "methoxycarbonyl", "molecule": "COC(=O)c1cc(C#N)on1", "product": "COC(=O)c1cc(C#N)o[nH+]1", "proton_affinity_kcal_per_mol": 190.8}
{"substituent": "ethynyl", "molecule": "C#Cc1cc(C#N)on1", "product": "C#Cc1cc(C#N)o[nH+]1", "proton_affinity_kcal_per_mol": 190.9}
{"substituent": "mercapto", "molecule": "N#Cc1cc(S)no1", "product": "N#Cc1cc(S)[nH+]o1", "proton_affinity_kcal_per_mol": 191.5}
{"substituent": "vinyl", "molecule": "C=Cc1cc(C#N)on1", "product": "C=Cc1cc(C#N)o[nH+]1", "proton_affinity_kcal_per_mol": 195.4}
{"substituent": "methoxy", "molecule": "COc1cc(C#N)on1", "product": "COc1cc(C#N)o[nH+]1", "proton_affinity_kcal_per_mol": 195.5}
{"substituent": "methylthio", "molecule": "CSc1cc(C#N)on1", "product": "CSc1cc(C#N)o[nH+]1", "proton_affinity_kcal_per_mol": 196.2}
{"substituent": "ethyl", "molecule": "CCc1cc(C#N)on1", "product": "CCc1cc(C#N)o[nH+]1", "proton_affinity_kcal_per_mol": 196.6}
{"substituent": "hydroxymethyl", "molecule": "N#Cc1cc(CO)no1", "product": "N#Cc1cc(CO)[nH+]o1", "proton_affinity_kcal_per_mol": 197.8}
{"substituent": "isopropyl", "molecule": "CC(C)c1cc(C#N)on1", "product": "CC(C)c1cc(C#N)o[nH+]1", "proton_affinity_kcal_per_mol": 198.1}
{"substituent": "cyclopropyl", "molecule": "N#Cc1cc(C2CC2)no1", "product": "N#Cc1cc(C2CC2)[nH+]o1", "proton_affinity_kcal_per_mol": 198.3}
{"substituent": "acetoxy", "molecule": "CC(=O)Oc1cc(C#N)on1", "product": "CC(=O)Oc1cc(C#N)o[nH+]1", "proton_affinity_kcal_per_mol": 198.7}
{"substituent": "phenyl", "molecule": "N#Cc1cc(-c2ccccc2)no1", "product": "N#Cc1cc(-c2ccccc2)[nH+]o1", "proton_affinity_kcal_per_mol": 199.6}
{"substituent": "tert-butyl", "molecule": "CC(C)(C)c1cc(C#N)on1", "product": "CC(C)(C)c1cc(C#N)o[nH+]1", "proton_affinity_kcal_per_mol": 200.0}
{"substituent": "amino", "molecule": "N#Cc1cc(N)no1", "product": "N#Cc1cc(N)[nH+]o1", "proton_affinity_kcal_per_mol": 200.4}
{"substituent": "benzyl", "molecule": "N#Cc1cc(Cc2ccccc2)no1", "product": "N#Cc1cc(Cc2ccccc2)[nH+]o1", "proton_affinity_kcal_per_mol": 201.3}
{"substituent": "aminomethyl", "molecule": "N#Cc1cc(CN)no1", "product": "N#Cc1cc(CN)[nH+]o1", "proton_affinity_kcal_per_mol": 201.6}
{"substituent": "acetamido", "molecule": "CC(=O)Nc1cc(C#N)on1", "product": "CC(=O)Nc1cc(C#N)o[nH+]1", "proton_affinity_kcal_per_mol": 203.2}
{"substituent": "dimethylamino", "molecule": "CN(C)c1cc(C#N)on1", "product": "CN(C)c1cc(C#N)o[nH+]1", "proton_affinity_kcal_per_mol": 208.2}